Conformers, calculated (isolated molecules, atoms numbered as in the SMILES, hydrogens last, ±0.4 kJ/mol)

C=C[C@H](CC(C)=O)OC(=O)CCC#N:

conformer,shape,ΔE (kJ/mol)
1,C1-C2-C3-C4 -123°; C2-C3-C4-C5 178°; C3-C4-C5-C6 170°; C2-C3-O8-C9 -105°; C3-O8-C9-O10 12°,0.00
2,C1-C2-C3-C4 -108°; C2-C3-C4-C5 75°; C3-C4-C5-C6 -166°; C2-C3-O8-C9 -161°; C3-O8-C9-O10 0°,8.28
3,C1-C2-C3-C4 -107°; C2-C3-C4-C5 74°; C3-C4-C5-C6 -166°; C2-C3-O8-C9 -160°; C3-O8-C9-O10 -1°,8.63
4,C1-C2-C3-C4 -5°; C2-C3-C4-C5 176°; C3-C4-C5-C6 167°; C2-C3-O8-C9 -86°; C3-O8-C9-O10 5°,9.08
5,C1-C2-C3-C4 -118°; C2-C3-C4-C5 74°; C3-C4-C5-C6 -159°; C2-C3-O8-C9 -84°; C3-O8-C9-O10 -4°,9.54

O=C(Nc1ccn[nH]1)[C@]12CCOCC[C@H]1CCCN2:

conformer,shape,ΔE (kJ/mol)
1,O1-C2-N3-C4 0°; C2-N3-C4-C5 180°; O1-C2-C9-C10 89°; C2 on C9 axial; C10 on C9 equatorial; C14 on C15 axial; hydrogen bond N3-H···N19 2.10 Å; hydrogen bond N8-H···O1 2.09 Å,0.00
2,O1-C2-N3-C4 2°; C2-N3-C4-C5 176°; O1-C2-C9-C10 -101°; C2 on C9 axial; C10 on C9 equatorial; C14 on C15 axial; hydrogen bond N8-H···O1 2.07 Å,8.89
3,O1-C2-N3-C4 1°; C2-N3-C4-C5 174°; O1-C2-C9-C10 122°; hydrogen bond N8-H···O1 2.08 Å,24.75
4,O1-C2-N3-C4 1°; C2-N3-C4-C5 179°; O1-C2-C9-C10 -108°; C2 on C9 axial; C10 on C9 equatorial; C14 on C15 axial; hydrogen bond N3-H···O12 2.29 Å; hydrogen bond N8-H···O1 2.07 Å,25.61
5,O1-C2-N3-C4 1°; C2-N3-C4-C5 177°; O1-C2-C9-C10 -106°; hydrogen bond N3-H···O12 1.91 Å; hydrogen bond N8-H···O1 2.07 Å,25.76

O=C(Nc1ccn[nH]1)[C@]12CCOCC[C@@H]1CCCN2:

conformer,shape,ΔE (kJ/mol)
1,O1-C2-N3-C4 -5°; C2-N3-C4-C5 -173°; O1-C2-C9-C10 -145°; hydrogen bond N3-H···O12 1.82 Å; hydrogen bond N8-H···O1 2.08 Å; hydrogen bond N19-H···O1 2.05 Å,0.00
2,O1-C2-N3-C4 1°; C2-N3-C4-C5 179°; O1-C2-C9-C10 82°; hydrogen bond N3-H···N19 2.07 Å; hydrogen bond N8-H···O1 2.08 Å,2.72
3,O1-C2-N3-C4 1°; C2-N3-C4-C5 180°; O1-C2-C9-C10 42°; hydrogen bond N3-H···N19 2.02 Å; hydrogen bond N8-H···O1 2.08 Å,4.79
4,O1-C2-N3-C4 1°; C2-N3-C4-C5 177°; O1-C2-C9-C10 -115°; hydrogen bond N3-H···O12 1.83 Å; hydrogen bond N8-H···O1 2.08 Å; hydrogen bond N19-H···O1 2.14 Å,6.11
5,O1-C2-N3-C4 1°; C2-N3-C4-C5 180°; O1-C2-C9-C10 75°; hydrogen bond N3-H···N19 2.05 Å; hydrogen bond N8-H···O1 2.08 Å,10.59